# Computed acidities (isolated molecules, 298.15 K, from a machine-learned potential, ±2 kJ/mol)

## NNc1cncn1CO

ion formed	atom	deprotonation enthalpy (kJ/mol)
NNc1cncn1C[O-]	O	1468.0
N[N-]c1cncn1CO	N	1483.7

## NNc1cncnc1

ion formed	atom	deprotonation enthalpy (kJ/mol)
N[N-]c1cncnc1	N	1473.1
[NH-]Nc1cncnc1	N	1555.5

## NNc1cncnc1S(=O)(=O)Nc1cccc(Sc2nnsn2)c1

ion formed	atom	deprotonation enthalpy (kJ/mol)
NNc1cncnc1S(=O)(=O)[N-]c1cccc(Sc2nnsn2)c1	N	1354.0
N[N-]c1cncnc1S(=O)(=O)Nc1cccc(Sc2nnsn2)c1	N	1406.3
[NH-]Nc1cncnc1S(=O)(=O)Nc1cccc(Sc2nnsn2)c1	N	1505.2